# Vibrations of C#CC[C@H](C=C)C[C@@H](C=C)[C@H]1CO1, C12H16O, computed (isolated molecules, harmonic)

Frequencies (harmonic, cm-1): 26, 49, 70, 77, 85, 86, 136, 155, 215, 234, 270, 308, 329, 335, 348, 398, 448, 480, 549, 604, 644, 651, 685, 713, 794, 834, 855, 900, 920, 939, 943, 958, 961, 982, 1023, 1034, 1048, 1052, 1080, 1105, 1119, 1140, 1165, 1177, 1188, 1231, 1257, 1287, 1290, 1304, 1314, 1323, 1348, 1351, 1374, 1391, 1435, 1464, 1468, 1482, 1493, 1532, 1691, 1693, 2175, 3011, 3032, 3034, 3057, 3078, 3085, 3111, 3116, 3122, 3137, 3142, 3155, 3210, 3230, 3234, 3463
Zero-point energy: 6.710 eV
Entropy at 298.15 K (vibrations below 60 cm^-1 counted as 60): 506.2 J/(mol K)
Rotational constants (GHz): 0.939, 0.525, 0.415